Reaction thermochemistry, computed (gas phase, 298.15 K, machine-learned potential, ±3 kJ/mol):

reaction	type	ΔH (kJ/mol)	ΔG (kJ/mol)
O=[N+]([O-])c1cc(C2CC2)ccn1 + [H][H] ⇌ CCCc1ccnc([N+](=O)[O-])c1	opening of the three-membered ring with hydrogen	-147.3	-116.0
O=[N+]([O-])c1cc(C2CC2)ccn1 + ClCl ⇌ O=[N+]([O-])c1cc(C2CC2Cl)ccn1 + Cl	chlorination of a saturated carbon	-112.7	-110.4
O=[N+]([O-])c1cc(C2CC2)ccn1 + [H][H] ⇌ CC(C)c1ccnc([N+](=O)[O-])c1	opening of the three-membered ring with hydrogen	-151.5	-118.5
O=[N+]([O-])c1cc(C2CC2)ccn1 + ClCl ⇌ O=[N+]([O-])c1cc(C2(Cl)CC2)ccn1 + Cl	chlorination of a saturated carbon	-107.7	-104.9
O=[N+]([O-])c1cc(Cc2ccccc2)ccn1 + C ⇌ Cc1ccccc1 + Cc1ccnc([N+](=O)[O-])c1	exchange of groups with methane	9.9	-6.4
O=[N+]([O-])c1cc(Cc2ccccc2)ccn1 + ClCl ⇌ O=[N+]([O-])c1cc(Cc2ccccc2)cc(Cl)n1 + Cl	chlorination of the aromatic ring	-123.1	-120.2
O=[N+]([O-])c1cc(Cc2ccccc2)ccn1 + ClCl ⇌ O=[N+]([O-])c1cc(Cc2ccccc2)c(Cl)cn1 + Cl	chlorination of the aromatic ring	-119.7	-117.3
O=[N+]([O-])c1cc(Cc2ccccc2)ccn1 + 3 [H][H] ⇌ Nc1cc(Cc2ccccc2)ccn1 + 2 O	reduction of the nitro group with hydrogen	-490.6	-477.5